Distorted molecules: calculated positions (Å), relaxed positions (Å), forces (eV/Å, ±0.009) and work on the way back, half of force times distance (eV); atoms in the order of the SMILES, hydrogens last

**C=CO[C@@H](/C=C\CF)c1ccc(C)cc1**

atom  x (Å)   y (Å)   z (Å)   x0 (Å)  y0 (Å)  z0 (Å)  Fx (eV/Å)  Fy (eV/Å)  Fz (eV/Å)  work (eV)
C1    -3.170  -1.752  1.611   -3.170  -1.752  1.611   -0.349     -0.332     0.406      0.000
C2    -3.257  -1.034  0.491   -3.257  -1.034  0.491   -3.345     -2.275     2.544      0.000
O3    -2.344  -0.454  -0.131  -2.264  -0.403  -0.185  5.419      3.061      -3.146     0.380
C4    -0.946  -0.528  0.350   -0.946  -0.528  0.350   -0.811     -0.355     0.304      0.000
C5    -0.405  -1.890  -0.001  -0.405  -1.890  -0.001  -0.114     0.055      -0.058     0.000
C6    0.302   -2.741  0.743   0.302   -2.741  0.743   -0.017     0.043      0.014      0.000
C7    0.743   -2.639  2.163   0.743   -2.639  2.163   0.018      0.028      0.007      0.000
F8    0.406   -1.434  2.761   0.406   -1.434  2.761   0.008      -0.018     -0.019     0.000
C9    -0.094  0.539   -0.290  -0.094  0.539   -0.290  -0.482     0.021      -0.218     0.000
C10   -0.313  0.953   -1.602  -0.313  0.953   -1.602  0.007      0.008      -0.015     0.000
C11   0.520   1.901   -2.184  0.520   1.901   -2.184  -0.007     -0.022     0.039      0.000
C12   1.587   2.455   -1.477  1.587   2.455   -1.477  -0.005     -0.003     -0.016     0.000
C13   2.462   3.503   -2.106  2.462   3.503   -2.106  0.003      0.009      0.008      0.000
C14   1.801   2.030   -0.167  1.801   2.030   -0.167  -0.032     -0.031     -0.030     0.000
C15   0.970   1.084   0.422   0.970   1.084   0.422   -0.008     -0.010     0.076      0.000
H16   -4.079  -2.165  2.018   -4.079  -2.165  2.018   0.022      -0.023     0.034      0.000
H17   -2.246  -1.939  2.133   -2.246  -1.939  2.133   0.001      0.009      -0.009     0.000
H18   -4.201  -0.873  -0.008  -4.201  -0.873  -0.008  -0.307     -0.132     0.111      0.000
H19   -0.977  -0.368  1.425   -0.977  -0.368  1.425   0.035      -0.018     -0.020     0.000
H20   -0.606  -2.168  -1.030  -0.606  -2.168  -1.030  0.011      -0.014     -0.001     0.000
H21   0.627   -3.665  0.276   0.627   -3.665  0.276   -0.005     0.009      -0.010     0.000
H22   0.287   -3.433  2.757   0.287   -3.433  2.757   -0.009     -0.007     0.004      0.000
H23   1.828   -2.742  2.228   1.828   -2.742  2.228   -0.024     0.002      -0.005     0.000
H24   -1.143  0.542   -2.159  -1.143  0.542   -2.159  -0.007     0.001      0.002      0.000
H25   0.337   2.216   -3.203  0.337   2.216   -3.203  -0.002     0.008      -0.020     0.000
H26   1.988   4.484   -2.057  1.988   4.484   -2.057  -0.002     -0.004     0.000      0.000
H27   3.420   3.573   -1.593  3.420   3.573   -1.593  0.002      -0.002     -0.002     0.000
H28   2.651   3.280   -3.155  2.651   3.280   -3.155  -0.001     -0.004     -0.001     0.000
H29   2.622   2.448   0.400   2.622   2.448   0.400   0.004      -0.004     0.007      0.000
H30   1.149   0.765   1.440   1.149   0.765   1.440   -0.002     -0.003     0.012      0.000

Sum of the work: 0.380 eV. Energy above the relaxed shape: 0.345 eV

**COc1ccc(C[SiH2][Si](C)(C)C)cc1**

atom  x (Å)   y (Å)   z (Å)   x0 (Å)  y0 (Å)  z0 (Å)  Fx (eV/Å)  Fy (eV/Å)  Fz (eV/Å)  work (eV)
C1    2.953   -0.629  -3.688  3.019   -0.597  -3.623  1.831      2.096      -0.716     0.071
O2    2.711   0.584   -2.951  2.834   0.584   -2.869  -0.358     -0.411     1.551      0.042
C3    2.338   0.381   -1.505  2.378   0.430   -1.596  2.351      14.031     -9.934     0.843
C4    2.104   1.640   -0.920  2.163   1.609   -0.879  -0.676     -3.047     3.992      0.109
C5    1.668   1.588   0.495   1.693   1.556   0.421   1.400      0.820      -5.223     0.198
C6    1.421   0.440   1.106   1.426   0.333   1.052   0.338      -6.367     -0.768     0.362
C7    0.853   0.276   2.535   0.846   0.288   2.438   -3.740     1.691      -6.181     0.323
Si8   -1.029  0.951   2.412   -0.945  0.904   2.435   2.326      -1.608     1.102      0.148
Si9   -2.119  -0.193  0.769   -2.226  -0.130  0.772   -2.663     0.375      -0.156     0.154
C10   -1.635  0.256   -0.957  -1.697  0.459   -0.923  -3.673     5.116      0.471      0.641
C11   -4.093  0.443   1.085   -4.029  0.306   1.049   3.226      -5.217     -1.088     0.480
C12   -2.003  -2.082  0.908   -2.020  -1.991  0.887   -2.224     4.219      -2.637     0.239
C13   1.772   -0.795  0.241   1.658   -0.828  0.325   -2.315     -0.296     6.375      0.405
C14   2.191   -0.719  -1.056  2.127   -0.795  -0.990  -1.530     -15.017    5.720      0.808
H15   3.744   -1.139  -3.161  3.771   -1.244  -3.168  0.282      -0.687     0.022      0.040
H16   3.443   -0.311  -4.732  3.364   -0.277  -4.601  -1.704     -0.733     2.189      0.198
H17   2.058   -1.215  -3.683  2.083   -1.148  -3.728  -0.425     -0.488     -0.726     -0.005
H18   2.350   2.541   -1.372  2.368   2.553   -1.363  0.217      1.227      -0.933     0.005
H19   1.506   2.493   0.923   1.521   2.480   0.958   -0.496     2.586      1.487      0.005
H20   1.425   0.883   3.024   1.430   0.900   3.129   2.953      3.592      3.703      0.232
H21   0.949   -0.655  2.856   0.866   -0.734  2.819   0.242      -4.110     1.356      0.127
H22   -1.538  0.662   3.777   -1.538  0.685   3.779   -0.389     0.171      -0.124     0.002
H23   -0.833  2.361   2.233   -0.925  2.372   2.208   -0.208     0.891      -0.211     0.017
H24   -0.622  0.311   -1.120  -0.644  0.245   -1.109  2.268      -0.744     -1.173     -0.007
H25   -1.845  1.562   -0.982  -1.842  1.535   -1.027  0.465      -3.298     0.344      0.037
H26   -2.412  0.024   -1.713  -2.289  -0.035  -1.697  1.156      -0.579     0.113      0.089
H27   -4.380  0.013   2.005   -4.371  -0.029  2.029   -0.424     0.014      1.223      0.012
H28   -4.201  1.423   0.977   -4.187  1.383   0.990   -0.486     4.098      -0.202     -0.087
H29   -4.619  -0.111  0.324   -4.658  -0.167  0.293   -0.413     0.051      -0.400     0.013
H30   -2.649  -2.492  0.199   -2.650  -2.489  0.147   -0.884     -0.825     -1.151     0.029
H31   -2.280  -2.289  1.814   -2.304  -2.363  1.873   -1.718     -1.687     5.201      0.236
H32   -1.062  -2.320  0.783   -0.987  -2.285  0.699   4.767      -1.497     -0.905     0.191
H33   1.618   -1.863  0.862   1.471   -1.790  0.786   0.473      2.865      -2.058     0.148
H34   2.335   -1.825  -1.425  2.290   -1.724  -1.515  0.032      2.768      -0.266     0.151

Sum of the work: 6.257 eV. Energy above the relaxed shape: 6.356 eV

**C=C(C)[C@H]1C=C[C@H](C#CC)C=C1**

atom  x (Å)   y (Å)   z (Å)   x0 (Å)  y0 (Å)  z0 (Å)  Fx (eV/Å)  Fy (eV/Å)  Fz (eV/Å)  work (eV)
C1    1.343   3.505   1.337   1.324   3.529   1.331   -1.154     3.257      -0.307     0.051
C2    1.288   2.218   1.143   1.296   2.209   1.133   0.158      -1.725     -0.034     0.009
C3    2.317   1.299   1.690   2.353   1.292   1.671   1.512      0.262      -0.609     0.032
C4    0.185   1.571   0.355   0.173   1.563   0.340   -0.617     -0.427     -0.739     0.011
C5    0.658   0.918   -0.920  0.707   0.906   -0.902  0.222      -0.756     1.417      0.023
C6    0.606   -0.397  -1.144  0.595   -0.393  -1.170  0.286      0.730      -0.961     0.012
C7    -0.070  -1.378  -0.261  -0.095  -1.375  -0.262  -1.488     0.523      -0.506     0.020
C8    -1.070  -2.153  -1.028  -1.098  -2.154  -1.003  -0.939     -0.696     -0.592     0.006
C9    -1.918  -2.785  -1.639  -1.930  -2.779  -1.614  1.032      0.917      1.023      0.009
C10   -2.953  -3.515  -2.350  -2.940  -3.531  -2.355  0.854      -0.947     -1.152     0.016
C11   -0.725  -0.699  0.908   -0.718  -0.703  0.933   -0.374     -0.552     0.793      0.010
C12   -0.602  0.596   1.166   -0.599  0.597   1.192   -0.465     0.956      1.539      0.020
H13   0.534   4.184   0.930   0.552   4.173   0.932   1.010      -0.898     0.430      0.014
H14   2.128   4.032   1.879   2.122   3.994   1.892   -0.098     -0.426     -0.043     0.008
H15   2.816   0.755   0.873   2.853   0.763   0.858   -0.103     0.184      0.087      -0.002
H16   1.914   0.530   2.306   1.911   0.535   2.319   -0.503     -0.472     0.690      0.004
H17   3.107   1.846   2.234   3.099   1.846   2.236   -0.473     -0.256     -0.144     0.002
H18   -0.515  2.341   0.060   -0.501  2.372   0.038   -0.187     0.547      -0.046     0.008
H19   1.216   1.540   -1.557  1.223   1.552   -1.602  0.451      0.675      -0.980     0.028
H20   1.028   -0.761  -2.081  1.005   -0.796  -2.088  -0.097     -0.121     0.254      0.002
H21   0.641   -2.070  0.086   0.655   -2.089  0.102   1.080      -1.008     0.621      0.022
H22   -2.731  -4.610  -2.341  -2.722  -4.597  -2.332  -0.148     0.833      -0.078     0.004
H23   -3.923  -3.388  -1.924  -3.927  -3.375  -1.925  -0.622     0.249      0.340      0.003
H24   -2.973  -3.178  -3.407  -2.970  -3.212  -3.395  -0.116     -0.287     0.598      0.008
H25   -1.310  -1.325  1.602   -1.296  -1.338  1.592   0.304      0.282      -0.543     0.003
H26   -1.087  1.066   2.076   -1.073  1.009   2.075   0.476      -0.844     -1.058     0.028

Sum of the work: 0.351 eV. Energy above the relaxed shape: 0.353 eV

**C=CCC[C@@](N)(O)Br**

atom  x (Å)   y (Å)   z (Å)   x0 (Å)  y0 (Å)  z0 (Å)  Fx (eV/Å)  Fy (eV/Å)  Fz (eV/Å)  work (eV)
C1    -1.394  -1.906  -0.879  -1.526  -1.897  -0.784  -2.383     -0.617     -1.868     0.066
C2    -1.581  -0.780  -0.277  -1.584  -0.770  -0.074  4.716      -1.139     6.511      0.648
C3    -0.682  -0.556  1.089   -0.676  -0.457  1.077   -6.689     9.344      -3.944     0.466
C4    0.182   0.863   0.730   0.116   0.842   0.935   -4.446     -0.701     9.528      1.131
C5    1.280   0.959   -0.178  1.159   0.913   -0.168  -12.833    -16.089    -4.484     1.124
N6    0.589   0.702   -1.577  0.663   0.766   -1.449  4.647      5.725      3.317      0.567
O7    1.938   1.852   -0.097  1.907   2.065   -0.138  1.014      14.271     -15.958    1.831
Br8   2.670   -0.570  0.302   2.554   -0.623  0.315   -0.023     -1.110     0.028      0.031
H9    -0.772  -2.698  -0.551  -0.788  -2.657  -0.562  0.498      -0.396     0.046      -0.012
H10   -2.202  -2.009  -1.588  -2.215  -2.089  -1.595  0.506      -1.093     -0.989     0.044
H11   -2.212  -0.013  -0.370  -2.332  -0.025  -0.323  -2.599     2.423      -1.262     0.112
H12   -0.085  -1.243  1.248   0.010   -1.287  1.242   5.702      -6.712     1.379      0.414
H13   -1.369  -0.378  2.021   -1.285  -0.355  1.978   1.298      -0.039     -1.872     0.094
H14   0.549   1.045   2.005   0.631   1.045   1.874   -0.108     -0.257     -3.607     0.232
H15   -0.601  1.753   0.789   -0.559  1.680   0.738   1.720      -1.689     -1.215     0.129
H16   0.099   -0.094  -1.587  0.102   -0.063  -1.574  -1.492     -3.781     -0.338     -0.063
H17   1.397   0.844   -2.148  1.381   0.857   -2.150  -0.120     -0.735     -1.308     -0.003
H18   2.362   1.942   0.543   2.441   2.055   0.661   10.594     2.595      16.035     1.511

Sum of the work: 8.323 eV. Energy above the relaxed shape: 7.609 eV